**Calculated bonds broken and formed (isolated molecules, 298.15 K, bond dissociation enthalpies in kJ/mol, machine-learned potential, ±2 kJ/mol)**

C#CCNC(=O)CC(=O)OC + OO -> COC(=O)CC(=O)NO + C#CCO
Broken: N-C in C#CCNC(=O)CC(=O)OC 355, O-O in OO 210
Formed: N-O in COC(=O)CC(=O)NO 304, C-O in C#CCO 337
ΔH = 565 - 641 = -76 kJ/mol